**Computed proton affinity by substituent (isolated molecules, 298.15 K, ±0.5 kcal/mol)**

{"substituent": "nitro", "molecule": "NCc1cc([N+](=O)[O-])[nH]n1", "product": "NCc1cc([N+](=O)[O-])[nH][nH+]1", "proton_affinity_kcal_per_mol": 209.7}
{"substituent": "cyano", "molecule": "N#Cc1cc(CN)n[nH]1", "product": "N#Cc1cc(CN)[nH+][nH]1", "proton_affinity_kcal_per_mol": 211.0}
{"substituent": "fluoro", "molecule": "NCc1cc(F)[nH]n1", "product": "NCc1cc(F)[nH][nH+]1", "proton_affinity_kcal_per_mol": 220.0}
{"substituent": "bromo", "molecule": "NCc1cc(Br)[nH]n1", "product": "NCc1cc(Br)[nH][nH+]1", "proton_affinity_kcal_per_mol": 221.0}
{"substituent": "carbamoyl", "molecule": "NCc1cc(C(N)=O)[nH]n1", "product": "NCc1cc(C(N)=O)[nH][nH+]1", "proton_affinity_kcal_per_mol": 221.8}
{"substituent": "ethynyl", "molecule": "C#Cc1cc(CN)n[nH]1", "product": "C#Cc1cc(CN)[nH+][nH]1", "proton_affinity_kcal_per_mol": 222.8}
{"substituent": "mercapto", "molecule": "NCc1cc(S)[nH]n1", "product": "NCc1cc(S)[nH][nH+]1", "proton_affinity_kcal_per_mol": 223.3}
{"substituent": "acetoxy", "molecule": "CC(=O)Oc1cc(CN)n[nH]1", "product": "CC(=O)Oc1cc(CN)[nH+][nH]1", "proton_affinity_kcal_per_mol": 229.2}
{"substituent": "phenyl", "molecule": "NCc1cc(-c2ccccc2)[nH]n1", "product": "NCc1cc(-c2ccccc2)[nH][nH+]1", "proton_affinity_kcal_per_mol": 229.4}
{"substituent": "isopropyl", "molecule": "CC(C)c1cc(CN)n[nH]1", "product": "CC(C)c1cc(CN)[nH+][nH]1", "proton_affinity_kcal_per_mol": 230.3}
{"substituent": "cyclopropyl", "molecule": "NCc1cc(C2CC2)[nH]n1", "product": "NCc1cc(C2CC2)[nH][nH+]1", "proton_affinity_kcal_per_mol": 231.0}
{"substituent": "acetamido", "molecule": "CC(=O)Nc1cc(CN)n[nH]1", "product": "CC(=O)Nc1cc(CN)[nH+][nH]1", "proton_affinity_kcal_per_mol": 232.5}